Computed electron affinities of radicals (gas phase, 298.15 K, ±1.9 kJ/mol)

| radical | anion | electron affinity (kJ/mol) |
| --- | --- | --- |
| FC(F)C1[N]CCO1 | FC(F)C1[N-]CCO1 | 153.1 |
| N#Cc1cc([O])n[nH]1 | N#Cc1cc([O-])n[nH]1 | 265.3 |
| N#CC1=CC(O)=N[N]1 | N#Cc1cc(O)n[n-]1 | 336.0 |